## Isomers, computed (isolated molecules, 298.15 K)

### C11H15FN4O (±1.1 kJ/mol)

{"isomer": "F[C@H]1C[C@H](Oc2cccnn2)C[C@H]2NCN[C@@H]12", "delta_h_relative_to_the_lowest_isomer_listed_kj_per_mol": 0}
{"isomer": "F[C@H]1C[C@H](Oc2cccnn2)C[C@@H]2NCN[C@H]12", "delta_h_relative_to_the_lowest_isomer_listed_kj_per_mol": 3}
{"isomer": "F[C@H]1C[C@H](Oc2cccnn2)C[C@@H]2NCN[C@@H]12", "delta_h_relative_to_the_lowest_isomer_listed_kj_per_mol": 5}
{"isomer": "F[C@H]1C[C@@H](Oc2cccnn2)C[C@H]2NCN[C@H]12", "delta_h_relative_to_the_lowest_isomer_listed_kj_per_mol": 9}

### C13H17NO2 (±1.1 kJ/mol)

{"isomer": "C=C[C@H](CCO)N/C=C\\Oc1ccccc1", "delta_h_relative_to_the_lowest_isomer_listed_kj_per_mol": 0}
{"isomer": "C=C[C@H](CCO)N/C=C/Oc1ccccc1", "delta_h_relative_to_the_lowest_isomer_listed_kj_per_mol": 8}

### C9H11NO2 (±0.9 kJ/mol)

{"isomer": "CCc1cccc(O)c1/C=N/O", "delta_h_relative_to_the_lowest_isomer_listed_kj_per_mol": 0}
{"isomer": "CCc1cccc(O)c1/C=N\\O", "delta_h_relative_to_the_lowest_isomer_listed_kj_per_mol": 18}

### C7H5N3O2 (±2 kJ/mol)

{"isomer": "N#CCc1ccnc(C(=O)O)n1", "delta_h_relative_to_the_lowest_isomer_listed_kj_per_mol": 0}
{"isomer": "N#CN(C(=O)O)c1ccncc1", "delta_h_relative_to_the_lowest_isomer_listed_kj_per_mol": 31}
{"isomer": "CC#Cc1nccc([N+](=O)[O-])n1", "delta_h_relative_to_the_lowest_isomer_listed_kj_per_mol": 455}

### C5H9N5O3 (±1 kJ/mol)

{"isomer": "CO[C@H](CO)/C(=N/O)c1nnn[nH]1", "delta_h_relative_to_the_lowest_isomer_listed_kj_per_mol": 0}
{"isomer": "CO[C@H](CO)/C(=N\\O)c1nnn[nH]1", "delta_h_relative_to_the_lowest_isomer_listed_kj_per_mol": 9}

### C15H13ClO2 (±1.2 kJ/mol)

{"isomer": "C=C(CO/C=C\\c1ccco1)c1ccc(Cl)cc1", "delta_h_relative_to_the_lowest_isomer_listed_kj_per_mol": 0}
{"isomer": "C=C(CO/C=C/c1ccco1)c1ccc(Cl)cc1", "delta_h_relative_to_the_lowest_isomer_listed_kj_per_mol": 5}

### C9H16N2O2 (±1 kJ/mol)

{"isomer": "CC(=O)N[C@H]1CCC[C@H](C(N)=O)C1", "delta_h_relative_to_the_lowest_isomer_listed_kj_per_mol": 0}
{"isomer": "CC(=O)N[C@H]1CCC[C@@H](C(N)=O)C1", "delta_h_relative_to_the_lowest_isomer_listed_kj_per_mol": 8}

### C6H11NOSi (±0.8 kJ/mol)

{"isomer": "O=C1N[C@H](C2CC2)[C@H]1[SiH3]", "delta_h_relative_to_the_lowest_isomer_listed_kj_per_mol": 0}
{"isomer": "O=C1N[C@H](C2CC2)[C@@H]1[SiH3]", "delta_h_relative_to_the_lowest_isomer_listed_kj_per_mol": 2}